Conformers (computed, isolated molecules, atoms numbered as in the SMILES, hydrogens last, from a machine-learned potential, ±0.4 kJ/mol)

**CC(=O)CC(=O)/C=C(/O)C(C)=O**

conformer: shape | relative energy (kJ/mol)
1: C1-C2-C4-C5 174°; C2-C4-C5-O6 99°; C4-C5-C7-C8 143°; C7-C8-O9-H19 178°; C7-C8-C10-C11 -4°; hydrogen bond O9-H···O12 1.87 Å | 0.00
2: C1-C2-C4-C5 84°; C2-C4-C5-O6 -84°; C4-C5-C7-C8 -157°; C7-C8-O9-H19 -179°; C7-C8-C10-C11 6°; hydrogen bond O9-H···O12 1.86 Å | 3.59
3: C1-C2-C4-C5 -78°; C2-C4-C5-O6 103°; C4-C5-C7-C8 163°; C7-C8-O9-H19 179°; C7-C8-C10-C11 -5°; hydrogen bond O9-H···O12 1.85 Å | 3.64
4: C1-C2-C4-C5 87°; C2-C4-C5-O6 -45°; C4-C5-C7-C8 -154°; C7-C8-O9-H19 -179°; C7-C8-C10-C11 5°; hydrogen bond O9-H···O12 1.87 Å | 5.08
5: C1-C2-C4-C5 -173°; C2-C4-C5-O6 105°; C4-C5-C7-C8 -158°; C7-C8-O9-H19 -180°; C7-C8-C10-C11 3°; hydrogen bond O9-H···O12 1.86 Å | 5.64

**c1cnc(Oc2cc[nH]c2)nc1**

1: N3-C4-O5-C6 -179°; C4-O5-C6-C7 180° | 0.00
2: N3-C4-O5-C6 0°; C4-O5-C6-C7 1° | 6.50

**FC(F)(F)COc1ccn(CCC[C@@H]2CCCCS2)n1**

1: F1-C2-C5-O6 -61°; C2-C5-O6-C7 -179°; C5-O6-C7-C8 179°; C9-N10-C11-C12 -121°; N10-C11-C12-C13 55°; C13 on C14 equatorial | 0.00
2: F1-C2-C5-O6 -61°; C2-C5-O6-C7 175°; C5-O6-C7-C8 -173°; C9-N10-C11-C12 121°; N10-C11-C12-C13 -58°; C13 on C14 equatorial | 5.92
3: F1-C2-C5-O6 -180°; C2-C5-O6-C7 177°; C5-O6-C7-C8 -179°; C9-N10-C11-C12 -94°; N10-C11-C12-C13 -176°; C13 on C14 equatorial | 6.43
4: F1-C2-C5-O6 -60°; C2-C5-O6-C7 179°; C5-O6-C7-C8 -178°; C9-N10-C11-C12 112°; N10-C11-C12-C13 -179°; C13 on C14 equatorial | 8.31
5: F1-C2-C5-O6 -61°; C2-C5-O6-C7 178°; C5-O6-C7-C8 -180°; C9-N10-C11-C12 32°; N10-C11-C12-C13 171°; C13 on C14 equatorial | 10.37